Relaxed molecules, calculated positions (Å). Atoms in the order of the SMILES, hydrogens last

atom  x (Å)  y (Å)  z (Å)
C1    -1.32  -0.08  -0.66
C2    0.08   0.40   -0.42
C3    1.16   -0.57  -0.01
C4    0.67   0.46   0.96
Cl5   -0.29  -0.05  2.35
H6    -1.43  -0.43  -1.68
H7    -2.04  0.71   -0.49
H8    -1.56  -0.91  0.01
H9    0.40   1.22   -1.05
H10   2.16   -0.46  -0.39
H11   0.84   -1.59  0.17
H12   1.31   1.28   1.22

SMILES: C[C@@H]1C[C@@H]1Cl

atom  x (Å)  y (Å)  z (Å)
C1    -1.32  2.26   -1.25
C2    -0.34  1.36   -1.28
C3    -0.48  -0.06  -0.79
C4    -0.19  -1.06  -1.89
C5    -0.42  -2.50  -1.44
O6    0.45   -0.32  0.26
C7    0.11   0.34   1.47
C8    1.10   -0.05  2.51
C9    1.87   0.86   3.08
F10   2.76   0.54   4.03
H11   -2.30  2.00   -0.86
H12   -1.18  3.26   -1.62
H13   0.64   1.62   -1.66
H14   -1.50  -0.20  -0.41
H15   -0.83  -0.82  -2.74
H16   0.84   -0.93  -2.21
H17   0.21   -2.74  -0.59
H18   -1.46  -2.65  -1.14
H19   -0.20  -3.20  -2.24
H20   0.09   1.42   1.34
H21   -0.90  0.02   1.78
H22   1.20   -1.09  2.79
H23   1.86   1.92   2.86

SMILES: C=C[C@@H](CC)OC/C=C/F

atom  x (Å)  y (Å)  z (Å)
O1    2.57   1.30   -1.96
N2    1.40   1.05   -1.94
O3    0.63   0.93   -2.86
O4    0.90   0.87   -0.65
C5    -0.50  0.52   -0.62
C6    -0.83  0.32   0.84
C7    -0.10  -0.86  1.45
O8    -0.49  -2.02  0.74
H9    -1.08  1.33   -1.06
H10   -0.65  -0.39  -1.20
H11   -0.60  1.22   1.40
H12   -1.90  0.14   0.91
H13   -0.37  -0.94  2.51
H14   0.98   -0.70  1.39
H15   0.03   -2.76  1.06

SMILES: O=[N+]([O-])OCCCO

atom  x (Å)  y (Å)  z (Å)
N1    0.66   -0.23  -2.62
C2    0.74   -1.14  -1.63
O3    1.15   -2.28  -1.76
C4    0.29   -0.66  -0.30
C5    0.23   -1.30  0.90
C6    -0.30  -0.35  1.82
C7    -0.50  0.77   1.09
N8    -1.00  2.06   1.48
O9    -1.08  2.92   0.62
O10   -1.31  2.17   2.66
O11   -0.16  0.62   -0.20
H12   0.95   -0.50  -3.54
H13   0.31   0.70   -2.46
H14   0.52   -2.32  1.08
H15   -0.49  -0.47  2.87

SMILES: NC(=O)c1ccc([N+](=O)[O-])o1

atom  x (Å)  y (Å)  z (Å)
C1    2.89   1.83   -1.48
C2    1.46   1.33   -1.28
C3    1.33   -0.09  -1.86
C4    0.47   2.27   -1.95
C5    1.21   1.22   0.19
N6    0.25   1.79   0.79
C7    0.12   1.59   2.17
O8    0.95   1.95   2.98
C9    -1.19  0.92   2.56
C10   -1.39  -0.35  1.79
C11   -0.72  -1.51  2.17
C12   -0.84  -2.68  1.42
C13   -1.64  -2.66  0.29
N14   -1.76  -3.88  -0.51
O15   -2.45  -3.83  -1.52
O16   -1.16  -4.88  -0.12
C17   -2.32  -1.52  -0.12
C18   -2.19  -0.37  0.64
H19   3.13   1.85   -2.54
H20   3.61   1.17   -0.98
H21   3.01   2.83   -1.08
H22   0.31   -0.47  -1.72
H23   1.55   -0.07  -2.93
H24   2.02   -0.78  -1.38
H25   0.68   2.32   -3.02
H26   -0.56  1.91   -1.81
H27   0.53   3.27   -1.53
H28   1.91   0.58   0.75
H29   -1.99  1.63   2.35
H30   -1.16  0.74   3.63
H31   -0.11  -1.50  3.06
H32   -0.33  -3.58  1.70
H33   -2.93  -1.56  -1.00
H34   -2.70  0.53   0.33

SMILES: CC(C)(C)/C=N/C(=O)Cc1ccc([N+](=O)[O-])cc1

atom  x (Å)  y (Å)  z (Å)
C1    0.68   -1.47  -3.95
O2    0.07   -0.63  -2.97
C3    0.50   -0.84  -1.72
O4    1.35   -1.66  -1.43
C5    -0.17  0.04   -0.72
C6    -1.13  0.98   -1.09
C7    -1.72  1.78   -0.12
C8    -1.36  1.65   1.21
C9    -0.39  0.71   1.58
C10   -0.02  0.60   3.03
C11   1.01   -0.41  3.43
O12   -0.56  1.32   3.85
C13   0.20   -0.09  0.61
H14   0.23   -1.18  -4.90
H15   0.48   -2.52  -3.74
H16   1.75   -1.31  -3.97
H17   -1.41  1.07   -2.13
H18   -2.47  2.50   -0.41
H19   -1.81  2.26   1.98
H20   0.69   -1.42  3.16
H21   1.96   -0.22  2.92
H22   1.16   -0.36  4.51
H23   0.96   -0.82  0.86

SMILES: COC(=O)c1cccc(C(C)=O)c1